Conformers, computed (isolated molecules, atoms numbered as in the SMILES, hydrogens last, from a machine-learned potential, ±0.1 kcal/mol)

**N[C@H]1C[C@H]2C[C@H](N)[C@H](C(=O)O)C[C@@H]2O1**

| conformer | shape | ΔE (kcal/mol) |
| --- | --- | --- |
| 1 | H15-N1-C2-C3 -178°; C5-C6-N7-H24 169°; C6-C8-C9-O10 -1°; C8-C9-O11-H27 -180°; C3 on C4 equatorial; N7 on C6 axial; C9 on C8 equatorial; O14 on C13 equatorial; hydrogen bond N7-H···O10 2.23 Å | 0.00 |
| 2 | H15-N1-C2-C3 -178°; C5-C6-N7-H24 -49°; C6-C8-C9-O10 149°; C8-C9-O11-H27 2°; C3 on C4 equatorial; N7 on C6 axial; C9 on C8 equatorial; O14 on C13 equatorial; hydrogen bond O11-H···N7 1.75 Å | 0.32 |
| 3 | H15-N1-C2-C3 -178°; C5-C6-N7-H24 174°; C6-C8-C9-O10 3°; C8-C9-O11-H27 -178°; C3 on C4 equatorial; N7 on C6 axial; C9 on C8 equatorial; O14 on C13 equatorial; hydrogen bond N7-H···O10 2.29 Å | 1.03 |
| 4 | H15-N1-C2-C3 -178°; C5-C6-N7-H24 166°; C6-C8-C9-O10 -115°; C8-C9-O11-H27 -180°; C3 on C4 equatorial; N7 on C6 axial; C9 on C8 equatorial; O14 on C13 equatorial | 1.10 |

**N[C@H]1C[C@H]2C[C@H](N)[C@@H](C(=O)O)C[C@@H]2O1**

| conformer | shape | ΔE (kcal/mol) |
| --- | --- | --- |
| 1 | H15-N1-C2-C3 -178°; C5-C6-N7-H24 -53°; C6-C8-C9-O10 -2°; C8-C9-O11-H27 178°; C3 on C4 equatorial; N7 on C6 axial; C9 on C8 axial; O14 on C13 equatorial | 0.00 |
| 2 | H15-N1-C2-C3 -58°; C5-C6-N7-H24 56°; C6-C8-C9-O10 123°; C8-C9-O11-H27 -179°; C3 on C4 equatorial; N7 on C6 axial; C9 on C8 axial; O14 on C13 equatorial | 0.34 |
| 3 | H15-N1-C2-C3 -58°; C5-C6-N7-H24 173°; C6-C8-C9-O10 2°; C8-C9-O11-H27 179°; C3 on C4 equatorial; N7 on C6 axial; C9 on C8 axial; O14 on C13 equatorial | 0.37 |
| 4 | H15-N1-C2-C3 -177°; C5-C6-N7-H24 -54°; C6-C8-C9-O10 137°; C8-C9-O11-H27 -177°; C3 on C4 equatorial; N7 on C6 axial; C9 on C8 axial; O14 on C13 equatorial | 0.69 |
| 5 | H15-N1-C2-C3 52°; C5-C6-N7-H24 -54°; C6-C8-C9-O10 -4°; C8-C9-O11-H27 179°; C3 on C4 equatorial; N7 on C6 axial; C9 on C8 axial; O14 on C13 equatorial | 2.35 |

**N[C@H]1C[C@H]2C[C@@H](N)O[C@@H]2C[C@H]1C(=O)O**

| conformer | shape | ΔE (kcal/mol) |
| --- | --- | --- |
| 1 | H15-N1-C2-C3 163°; C5-C6-N7-H24 59°; C10-C11-C12-O13 -23°; C11-C12-O14-H30 -4°; N1 on C2 equatorial; C5 on C4 equatorial; O8 on C9 equatorial; C12 on C11 axial; hydrogen bond O14-H···N1 1.73 Å | 0.00 |
| 2 | H15-N1-C2-C3 -53°; C5-C6-N7-H24 58°; C10-C11-C12-O13 115°; C11-C12-O14-H30 -180°; N1 on C2 equatorial; C5 on C4 equatorial; O8 on C9 equatorial; C12 on C11 axial; hydrogen bond N1-H···O13 2.29 Å | 1.10 |
| 3 | H15-N1-C2-C3 -52°; C5-C6-N7-H24 58°; C10-C11-C12-O13 -62°; C11-C12-O14-H30 180°; N1 on C2 equatorial; C5 on C4 equatorial; O8 on C9 equatorial; C12 on C11 axial | 3.43 |
| 4 | H15-N1-C2-C3 -54°; C5-C6-N7-H24 -172°; C10-C11-C12-O13 118°; C11-C12-O14-H30 180°; N1 on C2 equatorial; C5 on C4 equatorial; O8 on C9 equatorial; C12 on C11 axial; hydrogen bond N1-H···O13 2.27 Å | 3.49 |
| 5 | H15-N1-C2-C3 57°; C5-C6-N7-H24 58°; C10-C11-C12-O13 -119°; C11-C12-O14-H30 179°; N1 on C2 equatorial; C5 on C4 equatorial; O8 on C9 equatorial; C12 on C11 axial | 3.86 |